# Enthalpies of isomers of C6H6F3NO3 (computed, gas phase, 298.15 K, ±1 kJ/mol)

{"isomer": "O=[N+]([O-])/C=C(/OC(F)(F)F)C1CC1", "delta_h_relative_to_the_lowest_isomer_listed_kj_per_mol": 0.0}
{"isomer": "O=[N+]([O-])/C=C(\\OC(F)(F)F)C1CC1", "delta_h_relative_to_the_lowest_isomer_listed_kj_per_mol": 10.2}